Tautomers (computed, gas phase, 298.15 K, ±0.02 eV)

tautomer A: tautomer B; ΔH (A to B) (eV); ΔG (A to B) (eV); B at equilibrium (%)
- COC(O)=C1CCC(C#N)C1: COC(=O)C1CCC(C#N)C1; -1.156; -1.123; >99
- COC(O)=C1CCC(C(C)(C)C)C1: COC(=O)C1CCC(C(C)(C)C)C1; -1.163; -1.123; >99
- COC(O)=C1CCC(CC(=O)O)C1: COC(=O)C1CCC(CC(=O)O)C1; -1.150; -1.121; >99
- COC(O)=C1CCC(C=C(O)O)C1: COC(=O)C1CCC(CC(=O)O)C1; -2.276; -2.224; >99
- COC(=O)C1CCC(C=C(O)O)C1: COC(=O)C1CCC(CC(=O)O)C1; -1.125; -1.107; >99